Computed positions (Å), relaxed molecules. Atoms in the order of the SMILES, hydrogens last

# C#CCCSSCCO

| atom | x (Å) | y (Å) | z (Å) |
| --- | --- | --- | --- |
| C1 | -2.396 | 0.926 | -1.137 |
| C2 | -2.110 | 0.562 | -0.024 |
| C3 | -1.753 | 0.101 | 1.313 |
| C4 | -1.381 | -1.377 | 1.364 |
| S5 | 0.015 | -1.855 | 0.309 |
| S6 | 1.540 | -0.713 | 1.025 |
| C7 | 1.519 | 0.749 | -0.060 |
| C8 | 1.881 | 0.411 | -1.493 |
| O9 | 3.174 | -0.147 | -1.602 |
| H10 | -2.653 | 1.248 | -2.116 |
| H11 | -0.916 | 0.688 | 1.694 |
| H12 | -2.590 | 0.273 | 1.992 |
| H13 | -2.203 | -1.996 | 1.004 |
| H14 | -1.154 | -1.666 | 2.389 |
| H15 | 0.544 | 1.230 | -0.012 |
| H16 | 2.271 | 1.410 | 0.374 |
| H17 | 1.121 | -0.255 | -1.911 |
| H18 | 1.892 | 1.327 | -2.082 |
| H19 | 3.198 | -0.920 | -1.031 |

# COC(Cc1ccco1)(OC)B(O)O

| atom | x (Å) | y (Å) | z (Å) |
| --- | --- | --- | --- |
| C1 | 0.783 | -1.818 | 1.479 |
| O2 | 1.115 | -0.730 | 0.628 |
| C3 | 0.281 | 0.415 | 0.737 |
| C4 | -1.196 | 0.109 | 0.467 |
| C5 | -1.442 | -0.441 | -0.889 |
| C6 | -1.805 | 0.135 | -2.064 |
| C7 | -1.833 | -0.913 | -3.040 |
| C8 | -1.486 | -2.043 | -2.381 |
| O9 | -1.241 | -1.778 | -1.069 |
| O10 | 0.294 | 0.928 | 2.053 |
| C11 | 1.556 | 1.424 | 2.457 |
| B12 | 0.870 | 1.440 | -0.355 |
| O13 | 1.935 | 1.103 | -1.118 |
| O14 | 0.273 | 2.652 | -0.484 |
| H15 | 0.587 | -1.471 | 2.493 |
| H16 | 1.647 | -2.477 | 1.484 |
| H17 | -0.081 | -2.363 | 1.100 |
| H18 | -1.734 | 1.049 | 0.569 |
| H19 | -1.570 | -0.569 | 1.236 |
| H20 | -2.025 | 1.178 | -2.208 |
| H21 | -2.082 | -0.833 | -4.083 |
| H22 | -1.374 | -3.068 | -2.682 |
| H23 | 2.321 | 0.648 | 2.412 |
| H24 | 1.443 | 1.764 | 3.482 |
| H25 | 1.866 | 2.270 | 1.837 |
| H26 | 2.208 | 0.206 | -0.895 |
| H27 | 0.690 | 3.184 | -1.166 |

# C[Si](C)(C)[C@H](N)C(=O)O

C5 [C@H]: H19, N6, C7 anticlockwise seen from Si2

| atom | x (Å) | y (Å) | z (Å) |
| --- | --- | --- | --- |
| C1 | -1.091 | 0.686 | 1.896 |
| Si2 | -0.630 | -0.079 | 0.269 |
| C3 | -0.253 | -1.895 | 0.438 |
| C4 | -1.976 | 0.191 | -1.002 |
| C5 | 0.940 | 0.802 | -0.384 |
| N6 | 1.211 | 0.491 | -1.794 |
| C7 | 2.094 | 0.350 | 0.485 |
| O8 | 2.228 | 0.687 | 1.633 |
| O9 | 2.926 | -0.515 | -0.108 |
| H10 | -1.934 | 0.160 | 2.346 |
| H11 | -0.246 | 0.643 | 2.583 |
| H12 | -1.372 | 1.733 | 1.774 |
| H13 | 0.541 | -2.062 | 1.166 |
| H14 | 0.066 | -2.326 | -0.510 |
| H15 | -1.137 | -2.440 | 0.773 |
| H16 | -1.778 | -0.327 | -1.942 |
| H17 | -2.924 | -0.192 | -0.622 |
| H18 | -2.114 | 1.252 | -1.219 |
| H19 | 0.801 | 1.869 | -0.190 |
| H20 | 0.364 | 0.315 | -2.314 |
| H21 | 1.691 | 1.252 | -2.254 |
| H22 | 2.598 | -0.594 | -1.024 |

# N/C=C/C=C/C=C/[SiH3]

C2=C3 E: N1 and C4 on opposite sides
C4=C5 E: C3 and C6 on opposite sides
C6=C7 E: C5 and Si8 on opposite sides

| atom | x (Å) | y (Å) | z (Å) |
| --- | --- | --- | --- |
| N1 | 0.610 | 2.325 | 3.976 |
| C2 | -0.013 | 1.716 | 2.900 |
| C3 | 0.610 | 1.146 | 1.852 |
| C4 | -0.106 | 0.449 | 0.817 |
| C5 | 0.466 | -0.139 | -0.256 |
| C6 | -0.294 | -0.823 | -1.276 |
| C7 | 0.235 | -1.419 | -2.364 |
| Si8 | -0.794 | -2.276 | -3.636 |
| H9 | 0.079 | 3.044 | 4.434 |
| H10 | 1.569 | 2.590 | 3.826 |
| H11 | -1.092 | 1.661 | 2.980 |
| H12 | 1.692 | 1.199 | 1.778 |
| H13 | -1.187 | 0.400 | 0.915 |
| H14 | 1.544 | -0.102 | -0.375 |
| H15 | -1.371 | -0.845 | -1.132 |
| H16 | 1.317 | -1.380 | -2.477 |
| H17 | -0.418 | -3.699 | -3.767 |
| H18 | -2.212 | -2.188 | -3.230 |
| H19 | -0.634 | -1.657 | -4.969 |